Conformers, computed (isolated molecules, atoms numbered as in the SMILES, hydrogens last, ±0.1 kcal/mol):

O=S(=O)(CB(O)O)[C@H]1CCC[C@@H]1S(=O)(=O)c1cnsc1:

{"conformer": "1", "shape": "O1-S2-C4-B5 -51°; S2-C4-B5-O6 -146°; C4-B5-O6-H23 -177°; C4-B5-O7-H24 -1°; O1-S2-C8-C9 173°; hydrogen bond O7-H···O1 2.04 Å", "energy_above_the_lowest_kcal_per_mol": 0.00}
{"conformer": "2", "shape": "O1-S2-C4-B5 77°; S2-C4-B5-O6 -148°; C4-B5-O6-H23 -177°; C4-B5-O7-H24 -4°; O1-S2-C8-C9 -67°; hydrogen bond O7-H···O3 1.97 Å", "energy_above_the_lowest_kcal_per_mol": 1.05}
{"conformer": "3", "shape": "O1-S2-C4-B5 176°; S2-C4-B5-O6 -17°; C4-B5-O6-H23 -8°; C4-B5-O7-H24 177°; O1-S2-C8-C9 -70°; hydrogen bond O6-H···O3 1.94 Å", "energy_above_the_lowest_kcal_per_mol": 1.64}
{"conformer": "4", "shape": "O1-S2-C4-B5 -49°; S2-C4-B5-O6 -154°; C4-B5-O6-H23 -177°; C4-B5-O7-H24 1°; O1-S2-C8-C9 -180°; hydrogen bond O7-H···O1 1.97 Å", "energy_above_the_lowest_kcal_per_mol": 3.80}
{"conformer": "5", "shape": "O1-S2-C4-B5 75°; S2-C4-B5-O6 -147°; C4-B5-O6-H23 5°; C4-B5-O7-H24 -6°; O1-S2-C8-C9 179°; hydrogen bond O7-H···O3 1.99 Å", "energy_above_the_lowest_kcal_per_mol": 4.44}

O=S(=O)(CB(O)O)c1nnsn1:

{"conformer": "1", "shape": "O1-S2-C4-B5 180°; S2-C4-B5-O6 -30°; C4-B5-O6-H15 2°; C4-B5-O7-H16 177°; O1-S2-C8-N9 -55°; hydrogen bond O6-H···O3 1.99 Å", "energy_above_the_lowest_kcal_per_mol": 0.00}
{"conformer": "2", "shape": "O1-S2-C4-B5 -56°; S2-C4-B5-O6 -147°; C4-B5-O6-H15 -177°; C4-B5-O7-H16 -5°; O1-S2-C8-N9 -140°; hydrogen bond O7-H···O1 2.03 Å", "energy_above_the_lowest_kcal_per_mol": 0.49}
{"conformer": "3", "shape": "O1-S2-C4-B5 179°; S2-C4-B5-O6 -28°; C4-B5-O6-H15 3°; C4-B5-O7-H16 177°; O1-S2-C8-N9 -136°; hydrogen bond O6-H···O3 1.98 Å", "energy_above_the_lowest_kcal_per_mol": 0.83}
{"conformer": "4", "shape": "O1-S2-C4-B5 175°; S2-C4-B5-O6 33°; C4-B5-O6-H15 -1°; C4-B5-O7-H16 6°; O1-S2-C8-N9 -95°; hydrogen bond O6-H···O3 2.01 Å", "energy_above_the_lowest_kcal_per_mol": 2.64}
{"conformer": "5", "shape": "O1-S2-C4-B5 44°; S2-C4-B5-O6 62°; C4-B5-O6-H15 -176°; C4-B5-O7-H16 179°; O1-S2-C8-N9 15°", "energy_above_the_lowest_kcal_per_mol": 6.14}

O=S(=O)(CBr)c1nc(OC(F)(F)F)c(NO)o1:

{"conformer": "1", "shape": "O1-S2-C4-Br5 -56°; O1-S2-C6-N7 178°; N7-C8-O9-C10 -52°; C8-O9-C10-F11 -47°; C8-C14-N15-O16 -106°", "energy_above_the_lowest_kcal_per_mol": 0.00}
{"conformer": "2", "shape": "O1-S2-C4-Br5 -172°; O1-S2-C6-N7 50°; N7-C8-O9-C10 -97°; C8-O9-C10-F11 -63°; C8-C14-N15-O16 37°", "energy_above_the_lowest_kcal_per_mol": 0.16}
{"conformer": "3", "shape": "O1-S2-C4-Br5 -66°; O1-S2-C6-N7 -94°; N7-C8-O9-C10 -99°; C8-O9-C10-F11 -63°; C8-C14-N15-O16 38°", "energy_above_the_lowest_kcal_per_mol": 1.97}

O=S(=O)(CC#CO[C@H]1CCN[C@H]2OCC[C@H]21)c1ccnnn1:

{"conformer": "1", "shape": "O1-S2-C4-C5 174°; C6-O7-C8-C9 -51°; O1-S2-C17-C18 92°", "energy_above_the_lowest_kcal_per_mol": 0.00}
{"conformer": "2", "shape": "O1-S2-C4-C5 176°; C6-O7-C8-C9 -54°; O1-S2-C17-C18 111°", "energy_above_the_lowest_kcal_per_mol": 0.82}
{"conformer": "3", "shape": "O1-S2-C4-C5 169°; C6-O7-C8-C9 -61°; O1-S2-C17-C18 112°", "energy_above_the_lowest_kcal_per_mol": 1.20}
{"conformer": "4", "shape": "O1-S2-C4-C5 -58°; C6-O7-C8-C9 62°; O1-S2-C17-C18 -19°; O7 on C8 equatorial; O13 on C12 equatorial; C15 on C16 axial", "energy_above_the_lowest_kcal_per_mol": 1.29}
{"conformer": "5", "shape": "O1-S2-C4-C5 -177°; C6-O7-C8-C9 -43°; O1-S2-C17-C18 -104°; O7 on C8 equatorial; O13 on C12 equatorial; C15 on C16 axial", "energy_above_the_lowest_kcal_per_mol": 1.45}